**Reaction thermochemistry, computed (gas phase, 298.15 K, machine-learned potential, ±0.8 kcal/mol)**

| reaction | type | reaction enthalpy (kcal/mol) |
| --- | --- | --- |
| CSCN(C=O)Cc1ccc(C(F)(F)F)cc1 + nitric acid, O[N+](=O)[O-] ⇌ CSCN(C=O)Cc1ccc(C(F)(F)F)c([N+](=O)[O-])c1 + water, O | nitration of the aromatic ring with nitric acid | -21.9 |
| CSCN(C=O)Cc1ccc(C(F)(F)F)cc1 + nitric acid, O[N+](=O)[O-] ⇌ CSCN(C=O)Cc1ccc(C(F)(F)F)cc1[N+](=O)[O-] + water, O | nitration of the aromatic ring with nitric acid | -25.7 |
| CSCN(C=O)Cc1ccc(C(F)(F)F)cc1 + chlorine, ClCl ⇌ CSC(Cl)N(C=O)Cc1ccc(C(F)(F)F)cc1 + hydrogen chloride, Cl | chlorination of a saturated carbon | -28.1 |
| CSCN(C=O)Cc1ccc(C(F)(F)F)cc1 + chlorine, ClCl ⇌ CSCN(C=O)Cc1ccc(C(F)(F)F)c(Cl)c1 + hydrogen chloride, Cl | chlorination of the aromatic ring | -26.0 |
| CC(C)(C)c1ccc2ccc(Cl)nc2c1 + chlorine, ClCl ⇌ CC(C)(C)c1ccc2cc(Cl)c(Cl)nc2c1 + hydrogen chloride, Cl | chlorination of the aromatic ring | -27.1 |
| CC(C)(C)c1ccc2ccc(Cl)nc2c1 + nitric acid, O[N+](=O)[O-] ⇌ CC(C)(C)c1ccc2ccc(Cl)nc2c1[N+](=O)[O-] + water, O | nitration of the aromatic ring with nitric acid | -21.1 |
| CC(C)(C)c1ccc2ccc(Cl)nc2c1 + nitric acid, O[N+](=O)[O-] ⇌ CC(C)(C)c1ccc2cc([N+](=O)[O-])c(Cl)nc2c1 + water, O | nitration of the aromatic ring with nitric acid | -22.7 |
| CC(C)(C)c1ccc2ccc(Cl)nc2c1 + chlorine, ClCl ⇌ CC(C)(CCl)c1ccc2ccc(Cl)nc2c1 + hydrogen chloride, Cl | chlorination of a saturated carbon | -28.9 |
| C#CC(N)C(=O)NCC + water, O ⇌ C#CC(N)C(=O)O + ethylamine, CCN | hydrolysis of the C(=O)-N bond | 9.8 |
| C#CC(N)C(=O)NCC + methane, C ⇌ aminomethylacetylene, C#CCN + CCNC(C)=O | exchange of groups with methane | 4.2 |
| C#CC(N)C(=O)NCC + chlorine, ClCl ⇌ C#CC(N)(Cl)C(=O)NCC + hydrogen chloride, Cl | chlorination of a saturated carbon | -27.2 |
| C#CC(N)C(=O)NCC + methane, C ⇌ C#CC(C)N + CCNC=O | exchange of groups with methane | 7.4 |
| COC(=O)C1CN(N(C)C)CCO1 + chlorine, ClCl ⇌ COC(=O)C1CN(N(C)C)CC(Cl)O1 + hydrogen chloride, Cl | chlorination of a saturated carbon | -32.1 |
| COC(=O)C1CN(N(C)C)CCO1 + methane, C ⇌ CC1CN(N(C)C)CCO1 + methyl formate, COC=O | exchange of groups with methane | 3.8 |
| COC(=O)C1CN(N(C)C)CCO1 + chlorine, ClCl ⇌ CN(C)N1CCOC(C(=O)OCCl)C1 + hydrogen chloride, Cl | chlorination of a saturated carbon | -28.0 |
| COC(=O)C1CN(N(C)C)CCO1 + water, O ⇌ CN(C)N1CCOC(C(=O)O)C1 + methanol, CO | hydrolysis of the C(=O)-O bond | 2.8 |
| CC(=O)Nc1cccnc1ON=O + chlorine, ClCl ⇌ CC(=O)Nc1c(Cl)ccnc1ON=O + hydrogen chloride, Cl | chlorination of the aromatic ring | -24.1 |
| CC(=O)Nc1cccnc1ON=O + chlorine, ClCl ⇌ CC(=O)Nc1cc(Cl)cnc1ON=O + hydrogen chloride, Cl | chlorination of the aromatic ring | -27.8 |
| CC(=O)Nc1cccnc1ON=O + water, O ⇌ CC(=O)Nc1cccnc1O + O=NO | hydrolysis of the nitrite | -3.7 |
| CC(=O)Nc1cccnc1ON=O + chlorine, ClCl ⇌ O=NOc1ncccc1NC(=O)CCl + hydrogen chloride, Cl | chlorination of a saturated carbon | -26.4 |
| CC(=O)OCOCC(F)(F)F + methane, C ⇌ CC(F)(F)F + COCOC(C)=O | exchange of groups with methane | 0.8 |
| CC(=O)OCOCC(F)(F)F + chlorine, ClCl ⇌ CC(=O)OC(Cl)OCC(F)(F)F + hydrogen chloride, Cl | chlorination of a saturated carbon | -29.7 |
| CC(=O)OCOCC(F)(F)F + water, O ⇌ acetic acid, CC(=O)O + OCOCC(F)(F)F | hydrolysis of the C(=O)-O bond | 1.0 |
| CC(=O)OCOCC(F)(F)F + chlorine, ClCl ⇌ O=C(CCl)OCOCC(F)(F)F + hydrogen chloride, Cl | chlorination of a saturated carbon | -21.4 |